A relaxed molecule: calculated positions (Å); atoms in the order of the SMILES, hydrogens last

atom	x (Å)	y (Å)	z (Å)
N1	3.826	1.329	3.561
C2	3.037	1.042	2.763
C3	2.061	0.689	1.773
C4	0.702	0.797	2.060
C5	-0.240	0.458	1.096
C6	0.163	0.010	-0.157
C7	-0.828	-0.353	-1.234
N8	-2.199	-0.310	-0.753
C9	-3.090	-0.735	-1.533
O10	-2.830	-1.217	-2.777
C11	1.527	-0.098	-0.434
C12	2.476	0.236	0.518
H13	0.388	1.148	3.033
H14	-1.295	0.535	1.309
H15	-0.587	-1.345	-1.627
H16	-0.713	0.340	-2.072
H17	-4.131	-0.734	-1.233
H18	-3.650	-1.497	-3.190
H19	1.850	-0.449	-1.406
H20	3.531	0.152	0.301

Bonds of each atom but hydrogen, with their lengths:
N1: C2 1.158
C2: N1 1.158, C3 1.434
C3: C2 1.434, C4 1.393, C12 1.397
C4: C3 1.393, C5 1.390, H13 1.081
C5: C4 1.390, C6 1.390, H14 1.079
C6: C5 1.390, C7 1.508, C11 1.396
C7: C6 1.508, N8 1.454, H15 1.094, H16 1.093
N8: C7 1.454, C9 1.258
C9: N8 1.258, O10 1.359, H17 1.083
O10: C9 1.359, H18 0.960
C11: C6 1.396, C12 1.385, H19 1.083
C12: C3 1.397, C11 1.385, H20 1.080

Double bond: N8=C9
Triple bond: N1#C2
Aromatic bonds: C3:C4, C3:C12, C4:C5, C5:C6, C6:C11, C11:C12

N8=C9 Z: C7 and O10 on the same side

SMILES: N#Cc1ccc(C/N=C\O)cc1